Electron affinities of radicals (computed, gas phase, 298.15 K, ±0.6 kcal/mol)

radical,anion,electron affinity (kcal/mol)
[CH2]S(=O)(=O)C1CCCC1Br,[CH2-]S(=O)(=O)C1CCCC1Br,59.4
[NH]C(=O)COC(=O)NCc1ccccc1,[NH-]C(=O)COC(=O)NCc1ccccc1,77.1
NC(=O)[CH]OC(=O)NCc1ccccc1,NC(=O)[CH-]OC(=O)NCc1ccccc1,35.2
NC(=O)COC(=O)[N]Cc1ccccc1,NC(=O)COC(=O)[N-]Cc1ccccc1,76.3